## Calculated conformers (isolated molecules, atoms numbered as in the SMILES, hydrogens last, from a machine-learned potential, ±0.1 kcal/mol)

### COC(=O)c1cc2cccc(OC(C)=O)c2[nH]1

conformer: shape, relative energy (kcal/mol)
- 1: C1-O2-C3-O4 0°; O2-C3-C5-C6 1°; C10-C11-O12-C13 134°; C11-O12-C13-C14 -178°; hydrogen bond N17-H···O15 2.25 Å, 0.00
- 2: C1-O2-C3-O4 0°; O2-C3-C5-C6 -1°; C10-C11-O12-C13 -55°; C11-O12-C13-C14 -179°, 0.68
- 3: C1-O2-C3-O4 0°; O2-C3-C5-C6 -1°; C10-C11-O12-C13 65°; C11-O12-C13-C14 -179°, 0.71
- 4: C1-O2-C3-O4 0°; O2-C3-C5-C6 180°; C10-C11-O12-C13 -52°; C11-O12-C13-C14 179°, 1.89

### N=C(CCN)OCC(=O)O

- 1: N1-C2-C3-C4 25°; C2-C3-C4-N5 -64°; C3-C4-N5-H16 178°; N1-C2-O6-C7 -9°; C2-O6-C7-C8 82°; hydrogen bond N1-H···N5 2.13 Å; hydrogen bond O10-H···N1 1.76 Å, 0.00
- 2: N1-C2-C3-C4 -79°; C2-C3-C4-N5 -61°; C3-C4-N5-H16 -58°; N1-C2-O6-C7 4°; C2-O6-C7-C8 73°; hydrogen bond N5-H···O9 2.24 Å, 0.11
- 3: N1-C2-C3-C4 -86°; C2-C3-C4-N5 -55°; C3-C4-N5-H16 -64°; N1-C2-O6-C7 8°; C2-O6-C7-C8 72°; hydrogen bond O10-H···N5 1.83 Å, 0.23
- 4: N1-C2-C3-C4 23°; C2-C3-C4-N5 -65°; C3-C4-N5-H16 -180°; N1-C2-O6-C7 7°; C2-O6-C7-C8 72°; hydrogen bond N1-H···N5 2.20 Å, 0.69
- 5: N1-C2-C3-C4 -100°; C2-C3-C4-N5 -179°; C3-C4-N5-H16 71°; N1-C2-O6-C7 7°; C2-O6-C7-C8 73°, 1.65

### OCNCN1CCC[C@@H](NO)[C@H]2CCSC[C@]21C#Cc1ncsn1

- 1: H25-O1-C2-N3 -73°; O1-C2-N3-C4 -55°; C2-N3-C4-N5 -75°; N3-C4-N5-C6 -74°; C8-C9-N10-O11 -164°; C9 on C12 axial; C18 on C17 axial; N5 on C17 equatorial; hydrogen bond N10-H···N5 2.24 Å, 0.00
- 2: H25-O1-C2-N3 -178°; O1-C2-N3-C4 -60°; C2-N3-C4-N5 -166°; N3-C4-N5-C6 60°; C8-C9-N10-O11 -166°; C9 on C12 axial; C18 on C17 axial; N5 on C17 equatorial; hydrogen bond N10-H···N5 2.19 Å, 0.82
- 3: H25-O1-C2-N3 55°; O1-C2-N3-C4 -75°; C2-N3-C4-N5 67°; N3-C4-N5-C6 -125°; C8-C9-N10-O11 -163°; C9 on C12 axial; C18 on C17 axial; N5 on C17 equatorial; hydrogen bond N10-H···N5 2.26 Å, 1.53
- 4: H25-O1-C2-N3 92°; O1-C2-N3-C4 -59°; C2-N3-C4-N5 -65°; N3-C4-N5-C6 -72°; C8-C9-N10-O11 -69°; C9 on C12 axial; C18 on C17 axial; N5 on C17 equatorial, 2.25
- 5: H25-O1-C2-N3 178°; O1-C2-N3-C4 -60°; C2-N3-C4-N5 -160°; N3-C4-N5-C6 56°; C8-C9-N10-O11 38°; C9 on C12 axial; C18 on C17 axial; N5 on C17 equatorial; hydrogen bond O11-H···N5 1.85 Å, 2.52

### O=C(O)C[C@@H](O)/C=C/C(=O)C(F)F

- 1: O1-C2-O3-H14 1°; O1-C2-C4-C5 19°; C2-C4-C5-O6 -61°; C4-C5-O6-H18 57°; C4-C5-C7-C8 111°; hydrogen bond O6-H···O1 2.06 Å, 0.00
- 2: O1-C2-O3-H14 1°; O1-C2-C4-C5 27°; C2-C4-C5-O6 -62°; C4-C5-O6-H18 56°; C4-C5-C7-C8 12°; hydrogen bond O6-H···O1 2.04 Å, 0.16
- 3: O1-C2-O3-H14 -1°; O1-C2-C4-C5 -17°; C2-C4-C5-O6 167°; C4-C5-O6-H18 -179°; C4-C5-C7-C8 107°, 1.09
- 4: O1-C2-O3-H14 2°; O1-C2-C4-C5 22°; C2-C4-C5-O6 -61°; C4-C5-O6-H18 55°; C4-C5-C7-C8 -130°; hydrogen bond O6-H···O1 2.03 Å, 1.40